Heats of reaction (computed, gas phase, 298.15 K, ±0.7 kcal/mol)

{"reaction": "O=C(CBr)NCC(F)(F)F + Cl (hydrogen chloride) = O=C(CCl)NCC(F)(F)F + Br (hydrogen bromide)", "delta_h_kcal_per_mol": 1.9, "delta_g_kcal_per_mol": 1.8, "log10_k": -1.4}
{"reaction": "O=C(CBr)NCC(F)(F)F + N (ammonia) = NCC(=O)NCC(F)(F)F + Br (hydrogen bromide)", "delta_h_kcal_per_mol": 1.2, "delta_g_kcal_per_mol": 1.8, "log10_k": -1.3}
{"reaction": "O=C(CBr)NCC(F)(F)F + ClCl (chlorine) = O=C(CBr)NC(Cl)C(F)(F)F + Cl (hydrogen chloride)", "delta_h_kcal_per_mol": -25.4, "delta_g_kcal_per_mol": -24.6, "log10_k": 18.0}
{"reaction": "O=C(CBr)NCC(F)(F)F + O (water) = NCC(F)(F)F + O=C(O)CBr", "delta_h_kcal_per_mol": 7.0, "delta_g_kcal_per_mol": 5.4, "log10_k": -3.9}
{"reaction": "CSc1nccc(S)n1 + O[N+](=O)[O-] (nitric acid) = CSc1ncc([N+](=O)[O-])c(S)n1 + O (water)", "delta_h_kcal_per_mol": -24.3, "delta_g_kcal_per_mol": -22.6, "log10_k": 16.5}
{"reaction": "CSc1nccc(S)n1 + ClCl (chlorine) = Sc1ccnc(SCCl)n1 + Cl (hydrogen chloride)", "delta_h_kcal_per_mol": -25.7, "delta_g_kcal_per_mol": -24.9, "log10_k": 18.3}
{"reaction": "CSc1nccc(S)n1 + O[N+](=O)[O-] (nitric acid) = CSc1nc(S)cc([N+](=O)[O-])n1 + O (water)", "delta_h_kcal_per_mol": -26.9, "delta_g_kcal_per_mol": -25.6, "log10_k": 18.7}
{"reaction": "CSc1nccc(S)n1 + ClCl (chlorine) = CSc1nc(S)cc(Cl)n1 + Cl (hydrogen chloride)", "delta_h_kcal_per_mol": -30.7, "delta_g_kcal_per_mol": -30.2, "log10_k": 22.1}
{"reaction": "COC1C(C(=O)Nc2snnc2O)CCC1S(N)(=O)=O + C (methane) = COC1C(C)CCC1S(N)(=O)=O + O=CNc1snnc1O", "delta_h_kcal_per_mol": 11.1, "delta_g_kcal_per_mol": 7.8, "log10_k": -5.7}
{"reaction": "COC1C(C(=O)Nc2snnc2O)CCC1S(N)(=O)=O + ClCl (chlorine) = COC1C(C(=O)Nc2snnc2O)CCC1(Cl)S(N)(=O)=O + Cl (hydrogen chloride)", "delta_h_kcal_per_mol": -25.3, "delta_g_kcal_per_mol": -24.4, "log10_k": 17.9}
{"reaction": "COC1C(C(=O)Nc2snnc2O)CCC1S(N)(=O)=O + ClCl (chlorine) = COC1C(S(N)(=O)=O)CCC1(Cl)C(=O)Nc1snnc1O + Cl (hydrogen chloride)", "delta_h_kcal_per_mol": -27.3, "delta_g_kcal_per_mol": -26.3, "log10_k": 19.3}
{"reaction": "COC1C(C(=O)Nc2snnc2O)CCC1S(N)(=O)=O + O (water) = COC1C(C(=O)O)CCC1S(N)(=O)=O + Nc1snnc1O", "delta_h_kcal_per_mol": 8.1, "delta_g_kcal_per_mol": 5.1, "log10_k": -3.8}
{"reaction": "NCCC(=O)CC(F)(F)F + CN (methylamine) = CN=C(CCN)CC(F)(F)F + O (water)", "delta_h_kcal_per_mol": -0.2, "delta_g_kcal_per_mol": 1.1, "log10_k": -0.8}
{"reaction": "NCCC(=O)CC(F)(F)F + ClCl (chlorine) = NCC(Cl)C(=O)CC(F)(F)F + Cl (hydrogen chloride)", "delta_h_kcal_per_mol": -26.9, "delta_g_kcal_per_mol": -26.0, "log10_k": 19.1}
{"reaction": "NCCC(=O)CC(F)(F)F + NO (hydroxylamine) = NCCC(CC(F)(F)F)=NO + O (water)", "delta_h_kcal_per_mol": -11.2, "delta_g_kcal_per_mol": -9.5, "log10_k": 7.0}
{"reaction": "NCCC(=O)CC(F)(F)F + O (water) = NCCC(O)(O)CC(F)(F)F", "delta_h_kcal_per_mol": -8.8, "delta_g_kcal_per_mol": 3.6, "log10_k": -2.6}
{"reaction": "CC(=O)NCc1ccc([N+](=O)[O-])cc1 + ClCl (chlorine) = CC(=O)NC(Cl)c1ccc([N+](=O)[O-])cc1 + Cl (hydrogen chloride)", "delta_h_kcal_per_mol": -28.5, "delta_g_kcal_per_mol": -27.9, "log10_k": 20.4}
{"reaction": "CC(=O)NCc1ccc([N+](=O)[O-])cc1 + C (methane) = CNC(C)=O (N-methylacetamide) + Cc1ccc([N+](=O)[O-])cc1", "delta_h_kcal_per_mol": 3.7, "delta_g_kcal_per_mol": -0.3, "log10_k": 0.2}
{"reaction": "CC(=O)NCc1ccc([N+](=O)[O-])cc1 + O[N+](=O)[O-] (nitric acid) = CC(=O)NCc1ccc([N+](=O)[O-])c([N+](=O)[O-])c1 + O (water)", "delta_h_kcal_per_mol": -19.3, "delta_g_kcal_per_mol": -17.6, "log10_k": 12.9}
{"reaction": "CC(=O)NCc1ccc([N+](=O)[O-])cc1 + O (water) = CC(=O)O (acetic acid) + NCc1ccc([N+](=O)[O-])cc1", "delta_h_kcal_per_mol": 5.5, "delta_g_kcal_per_mol": 3.8, "log10_k": -2.8}
{"reaction": "CC(=O)NC(O)C(C)O + ClCl (chlorine) = CC(O)C(O)NC(=O)CCl + Cl (hydrogen chloride)", "delta_h_kcal_per_mol": -25.4, "delta_g_kcal_per_mol": -23.7, "log10_k": 17.4}
{"reaction": "CC(=O)NC(O)C(C)O + C (methane) = CC(=O)NC(C)O + CCO (ethanol)", "delta_h_kcal_per_mol": 8.5, "delta_g_kcal_per_mol": 5.8, "log10_k": -4.3}
{"reaction": "CC(=O)NC(O)C(C)O + C (methane) = CC(=O)NCO + CC(C)O (2-propanol)", "delta_h_kcal_per_mol": 9.6, "delta_g_kcal_per_mol": 6.9, "log10_k": -5.1}
{"reaction": "CC(=O)NC(O)C(C)O = CC(=O)NC(=O)C(C)O + [H][H] (hydrogen)", "delta_h_kcal_per_mol": 12.7, "delta_g_kcal_per_mol": 3.8, "log10_k": -2.8}